Enthalpies of homolysis, computed (gas phase, 298.15 K, some bonds left out, machine-learned potential, ±0.6 kcal/mol):

N#Cc1ccc(C=CCOO)cc1

bond: radicals formed | enthalpy of homolysis (kcal/mol)
C-C: [C]#N + OOCC=Cc1cc[c]cc1 | 133.8
C-C: N#Cc1cc[c]cc1 + [CH]=CCOO | 117.5
C-O: [CH2]C=Cc1ccc(C#N)cc1 + [O]O | 50.0
O-O: N#Cc1ccc(C=CC[O])cc1 + hydroxyl radical ([OH]) | 44.2
C-H: N#Cc1[c]cc(C=CCOO)cc1 + hydrogen atom ([H]) | 114.6
C-H: N#Cc1c[c]c(C=CCOO)cc1 + hydrogen atom ([H]) | 113.7
C-H: N#Cc1ccc([C]=CCOO)cc1 + hydrogen atom ([H]) | 103.2
C-H: N#Cc1ccc(C=[C]COO)cc1 + hydrogen atom ([H]) | 109.4
C-H: N#Cc1ccc(C=C[CH]OO)cc1 + hydrogen atom ([H]) | 78.3
O-H: N#Cc1ccc(C=CCO[O])cc1 + hydrogen atom ([H]) | 86.2

CN(C)C=C=CCc1ccc(C(F)(F)F)cc1

C-N: methyl radical ([CH3]) + C[N]C=C=CCc1ccc(C(F)(F)F)cc1 | 69.9
C-N: C[N]C + [CH]=C=CCc1ccc(C(F)(F)F)cc1 | 72.1
C-C: [CH]=C=CN(C)C + [CH2]c1ccc(C(F)(F)F)cc1 | 62.8
C-C: [CH2]C=C=CN(C)C + FC(F)(F)c1cc[c]cc1 | 90.5
C-C: CN(C)C=C=CCc1cc[c]cc1 + F[C](F)F | 111.1
C-F: CN(C)C=C=CCc1ccc([C](F)F)cc1 + fluorine atom ([F]) | 119.5
C-H: [CH2]N(C)C=C=CCc1ccc(C(F)(F)F)cc1 + hydrogen atom ([H]) | 91.5
C-H: CN(C)[C]=C=CCc1ccc(C(F)(F)F)cc1 + hydrogen atom ([H]) | 90.6
C-H: CN(C)C=C=[C]Cc1ccc(C(F)(F)F)cc1 + hydrogen atom ([H]) | 83.8
C-H: CN(C)C=C=C[CH]c1ccc(C(F)(F)F)cc1 + hydrogen atom ([H]) | 79.1
C-H: CN(C)C=C=CCc1[c]cc(C(F)(F)F)cc1 + hydrogen atom ([H]) | 113.1
C-H: CN(C)C=C=CCc1c[c]c(C(F)(F)F)cc1 + hydrogen atom ([H]) | 113.9

OB(O)CCC1(Cl)CCCC1C=Cc1ccccc1

B-O: hydroxyl radical ([OH]) + O[B]CCC1(Cl)CCCC1C=Cc1ccccc1 | 149.5
C-B: O[B]O + [CH2]CC1(Cl)CCCC1C=Cc1ccccc1 | 103.3
C-C: [CH2]B(O)O + [CH2]C1(Cl)CCCC1C=Cc1ccccc1 | 84.8
C-C: [CH2]CB(O)O + Cl[C]1CCCC1C=Cc1ccccc1 | 86.6
C-Cl: OB(O)CC[C]1CCCC1C=Cc1ccccc1 + chlorine atom ([Cl]) | 83.5
C-C: OB(O)CCC1(Cl)[CH]CCC1 + [CH]=Cc1ccccc1 | 98.3
C-C: [CH]=CC1CCCC1(Cl)CCB(O)O + phenyl radical ([c]1ccccc1) | 117.9
O-H: [O]B(O)CCC1(Cl)CCCC1C=Cc1ccccc1 + hydrogen atom ([H]) | 114.6
C-H: OB(O)[CH]CC1(Cl)CCCC1C=Cc1ccccc1 + hydrogen atom ([H]) | 93.0
C-H: OB(O)C[CH]C1(Cl)CCCC1C=Cc1ccccc1 + hydrogen atom ([H]) | 96.6
C-H: OB(O)CCC1(Cl)[CH]CCC1C=Cc1ccccc1 + hydrogen atom ([H]) | 95.8
C-H: OB(O)CCC1(Cl)C[CH]CC1C=Cc1ccccc1 + hydrogen atom ([H]) | 97.1
C-H: OB(O)CCC1(Cl)CC[CH]C1C=Cc1ccccc1 + hydrogen atom ([H]) | 97.2
C-H: OB(O)CCC1(Cl)CCC[C]1C=Cc1ccccc1 + hydrogen atom ([H]) | 81.1
C-H: OB(O)CCC1(Cl)CCCC1[C]=Cc1ccccc1 + hydrogen atom ([H]) | 107.9
C-H: OB(O)CCC1(Cl)CCCC1C=[C]c1ccccc1 + hydrogen atom ([H]) | 105.9
C-H: OB(O)CCC1(Cl)CCCC1C=Cc1[c]cccc1 + hydrogen atom ([H]) | 112.0
C-H: OB(O)CCC1(Cl)CCCC1C=Cc1c[c]ccc1 + hydrogen atom ([H]) | 112.5
C-H: OB(O)CCC1(Cl)CCCC1C=Cc1cc[c]cc1 + hydrogen atom ([H]) | 113.0

O=C(CC1CCC1)NCc1ccc([N+](=O)[O-])cc1

C-C: O=[C]NCc1ccc([N+](=O)[O-])cc1 + [CH2]C1CCC1 | 88.4
C-C: [CH2]C(=O)NCc1ccc([N+](=O)[O-])cc1 + [CH]1CCC1 | 87.7
C-N: O=[C]CC1CCC1 + [NH]Cc1ccc([N+](=O)[O-])cc1 | 96.9
C-N: [NH]C(=O)CC1CCC1 + [CH2]c1ccc([N+](=O)[O-])cc1 | 83.1
C-C: [CH2]NC(=O)CC1CCC1 + O=[N+]([O-])c1cc[c]cc1 | 97.6
C-H: O=C([CH]C1CCC1)NCc1ccc([N+](=O)[O-])cc1 + hydrogen atom ([H]) | 93.6
C-H: O=C(C[C]1CCC1)NCc1ccc([N+](=O)[O-])cc1 + hydrogen atom ([H]) | 98.1
C-H: O=C(CC1[CH]CC1)NCc1ccc([N+](=O)[O-])cc1 + hydrogen atom ([H]) | 100.2
C-H: O=C(CC1C[CH]C1)NCc1ccc([N+](=O)[O-])cc1 + hydrogen atom ([H]) | 100.2
N-H: O=C(CC1CCC1)[N]Cc1ccc([N+](=O)[O-])cc1 + hydrogen atom ([H]) | 107.4
C-H: O=C(CC1CCC1)N[CH]c1ccc([N+](=O)[O-])cc1 + hydrogen atom ([H]) | 81.5
C-H: O=C(CC1CCC1)NCc1[c]cc([N+](=O)[O-])cc1 + hydrogen atom ([H]) | 113.0
C-H: O=C(CC1CCC1)NCc1c[c]c([N+](=O)[O-])cc1 + hydrogen atom ([H]) | 115.4